Reaction energies, computed (gas phase, 298.15 K, ±0.7 kcal/mol)

reaction	type	ΔH (kcal/mol)
N#CC1CCN(CN)CC1 + water, O = NCN1CCC(C(N)=O)CC1	addition of water to the C≡N bond	-16.5
N#CC1CCN(CN)CC1 + chlorine, ClCl = N#CC1(Cl)CCN(CN)CC1 + hydrogen chloride, Cl	chlorination of a saturated carbon	-27.2
N#CC1CCN(CN)CC1 + methane, C = hydrogen cyanide, C#N + CC1CCN(CN)CC1	exchange of groups with methane	9.1
N#CC1CCN(CN)CC1 + chlorine, ClCl = N#CC1CCN(C(N)Cl)CC1 + hydrogen chloride, Cl	chlorination of a saturated carbon	-36.8
O=C(Nc1ccccc1)Nc1ccns1 + chlorine, ClCl = O=C(Nc1ccccc1)Nc1cc(Cl)ns1 + hydrogen chloride, Cl	chlorination of the aromatic ring	-29.9
O=C(Nc1ccccc1)Nc1ccns1 + water, O = aniline, Nc1ccccc1 + O=C(O)Nc1ccns1	hydrolysis of the C(=O)-N bond	0.7
O=C(Nc1ccccc1)Nc1ccns1 + nitric acid, O[N+](=O)[O-] = O=C(Nc1ccc([N+](=O)[O-])cc1)Nc1ccns1 + water, O	nitration of the aromatic ring with nitric acid	-30.0
O=C(Nc1ccccc1)Nc1ccns1 + chlorine, ClCl = O=C(Nc1cccc(Cl)c1)Nc1ccns1 + hydrogen chloride, Cl	chlorination of the aromatic ring	-28.4
O=C(Nc1ccccc1)Nc1ccns1 + nitric acid, O[N+](=O)[O-] = O=C(Nc1cccc([N+](=O)[O-])c1)Nc1ccns1 + water, O	nitration of the aromatic ring with nitric acid	-29.4
O=C(Nc1ccccc1)Nc1ccns1 + water, O = Nc1ccns1 + O=C(O)Nc1ccccc1	hydrolysis of the C(=O)-N bond	1.6
[N-]=[N+]=CCc1ccccc1 + chlorine, ClCl = [N-]=[N+]=CCc1ccccc1Cl + hydrogen chloride, Cl	chlorination of the aromatic ring	-30.2
[N-]=[N+]=CCc1ccccc1 + nitric acid, O[N+](=O)[O-] = [N-]=[N+]=CCc1ccccc1[N+](=O)[O-] + water, O	nitration of the aromatic ring with nitric acid	-28.6
[N-]=[N+]=CCc1ccccc1 + methane, C = CC=[N+]=[N-] + toluene, Cc1ccccc1	exchange of groups with methane	2.4
[N-]=[N+]=CCc1ccccc1 + chlorine, ClCl = [N-]=[N+]=CCc1cccc(Cl)c1 + hydrogen chloride, Cl	chlorination of the aromatic ring	-29.5
[N-]=[N+]=CCc1ccccc1 + water, O = (2-hydroxyethyl)benzene, OCCc1ccccc1 + nitrogen, N#N	exchange of diazo nitrogen for water	-59.1
[N-]=[N+]=CCc1ccccc1 + nitric acid, O[N+](=O)[O-] = [N-]=[N+]=CCc1cccc([N+](=O)[O-])c1 + water, O	nitration of the aromatic ring with nitric acid	-30.5
[N-]=[N+]=CCc1ccccc1 + methane, C = diazomethane, C=[N+]=[N-] + ethylbenzene, CCc1ccccc1	exchange of groups with methane	2.2
[N-]=[N+]=CCc1ccccc1 + chlorine, ClCl = [N-]=[N+]=CC(Cl)c1ccccc1 + hydrogen chloride, Cl	chlorination of a saturated carbon	-29.7
CSc1nc(C=O)co1 + water, O = CSc1nc(C(O)O)co1	hydration of the carbonyl group	-4.7
CSc1nc(C=O)co1 + chlorine, ClCl = CSc1nc(C=O)c(Cl)o1 + hydrogen chloride, Cl	chlorination of the aromatic ring	-24.5
CSc1nc(C=O)co1 + methylamine, CN = CN=Cc1coc(SC)n1 + water, O	imine formation with methylamine	-6.0
CSc1nc(C=O)co1 + hydrogen, [H][H] = CSc1nc(CO)co1	hydrogenation of the C=O bond	-16.7
CSc1nc(C=O)co1 + hydroxylamine, NO = CSc1nc(C=NO)co1 + water, O	oxime formation	-15.0
CSc1nc(C=O)co1 + methanol, CO = COC(O)c1coc(SC)n1	addition of methanol to the carbonyl group	-9.6
CSc1nc(C=O)co1 + hydrogen peroxide, OO = CS(=O)c1nc(C=O)co1 + water, O	oxidation of the sulfur atom with hydrogen peroxide	-42.3
CSc1nc(C=O)co1 + chlorine, ClCl = O=Cc1coc(SCCl)n1 + hydrogen chloride, Cl	chlorination of a saturated carbon	-24.4
CC(=O)NC(C)CCC(N)=O + water, O = acetic acid, CC(=O)O + CC(N)CCC(N)=O	hydrolysis of the C(=O)-N bond	7.9
CC(=O)NC(C)CCC(N)=O + chlorine, ClCl = CC(=O)NC(CCl)CCC(N)=O + hydrogen chloride, Cl	chlorination of a saturated carbon	-28.4
CC(=O)NC(C)CCC(N)=O + methane, C = CC(=O)NC(C)C + CCC(N)=O	exchange of groups with methane	6.4
CC(=O)NC(C)CCC(N)=O + chlorine, ClCl = CC(=O)NC(C)C(Cl)CC(N)=O + hydrogen chloride, Cl	chlorination of a saturated carbon	-29.0
CC(=O)NC(C)CCC(N)=O + methane, C = acetamide, CC(N)=O + CCC(C)NC(C)=O	exchange of groups with methane	6.5
CC(=O)NC(C)CCC(N)=O + water, O = CC(=O)NC(C)CCC(=O)O + ammonia, N	hydrolysis of the C(=O)-N bond	2.1
C=C(OC(C)=O)C1CO1 + 1,3-butadiene, C=CC=C = CC(=O)OC1(C2CO2)CC=CCC1	Diels-Alder reaction with 1,3-butadiene	-41.7
C=C(OC(C)=O)C1CO1 + hydrogen, [H][H] = CC(=O)OC(C)C1CO1	hydrogenation of the C=C bond	-32.4
C=C(OC(C)=O)C1CO1 + chlorine, ClCl = C=C(OC(=O)CCl)C1CO1 + hydrogen chloride, Cl	chlorination of a saturated carbon	-22.6
C=C(OC(C)=O)C1CO1 + hydrogen bromide, Br = CC(=O)OC(CBr)C1CO1	addition of hydrogen bromide to the C=C bond	-17.2
C=C(OC(C)=O)C1CO1 + water, O = C=C(OC(C)=O)C(O)CO	opening of the epoxide with water	-23.8
C=C(OC(C)=O)C1CO1 + water, O = C=C(O)C1CO1 + acetic acid, CC(=O)O	hydrolysis of the C(=O)-O bond	-4.4
C=C(OC(C)=O)C1CO1 + water, O = CC(=O)OC(CO)C1CO1	addition of water to the C=C bond	-10.1
C=C(OC(C)=O)C1CO1 + chlorine, ClCl = C=C(OC(C)=O)C1(Cl)CO1 + hydrogen chloride, Cl	chlorination of a saturated carbon	-30.3